## Tautomers, calculated (gas phase, 298.15 K, ±0.5 kcal/mol)

tautomer A: tautomer B | ΔH (A to B) (kcal/mol) | ΔG (A to B) (kcal/mol) | B at equilibrium (%)
CC(O)=Nc1nccc(-c2ccccc2)n1: CC(=O)Nc1nccc(-c2ccccc2)n1 | -7.8 | -8.1 | >99
C=C(O)N=c1nc(-c2ccccc2)cc[nH]1: CC(=O)Nc1nccc(-c2ccccc2)n1 | -33.2 | -33.6 | >99
CC(=O)N=c1nc(-c2ccccc2)cc[nH]1: CC(=O)Nc1nccc(-c2ccccc2)n1 | -10.8 | -10.7 | >99
C=C(O)Nc1nccc(-c2ccccc2)n1: CC(=O)Nc1nccc(-c2ccccc2)n1 | -17.5 | -17.8 | >99
C=C(O)N=c1nc(Br)cc[nH]1: CC(=O)Nc1nccc(Br)n1 | -33.1 | -33.5 | >99
CC(O)=Nc1nccc(Br)n1: CC(=O)Nc1nccc(Br)n1 | -7.9 | -8.2 | >99
C=C(O)Nc1nccc(Br)n1: CC(=O)Nc1nccc(Br)n1 | -17.5 | -17.9 | >99
C=C(O)N=c1nccc(Br)[nH]1: CC(=O)Nc1nccc(Br)n1 | -38.4 | -38.7 | >99
CC(O)=Nc1nccc(C(=N)O)n1: CC(=O)Nc1nccc(C(N)=O)n1 | -18.0 | -18.8 | >99
C=C(O)Nc1nccc(C(N)=O)n1: CC(=O)Nc1nccc(C(N)=O)n1 | -17.6 | -17.9 | >99
CC(=O)Nc1nccc(C(=N)O)n1: CC(=O)Nc1nccc(C(N)=O)n1 | -12.8 | -12.6 | >99
CC(=O)N=c1nccc(C(N)=O)[nH]1: CC(=O)Nc1nccc(C(N)=O)n1 | -15.4 | -15.2 | >99
CC(=O)N=c1nccc(Cl)[nH]1: CC(=O)Nc1nccc(Cl)n1 | -14.3 | -14.3 | >99
C=C(O)N=c1nccc(Cl)[nH]1: CC(=O)Nc1nccc(Cl)n1 | -36.5 | -36.8 | >99
C=C(O)Nc1nccc(Cl)n1: CC(=O)Nc1nccc(Cl)n1 | -17.4 | -17.9 | >99
C=C(O)N=c1nc(Cl)cc[nH]1: CC(=O)Nc1nccc(Cl)n1 | -35.1 | -35.4 | >99